**Computed deprotonation enthalpies (isolated molecules, 298.15 K, from a machine-learned potential, ±0.5 kcal/mol)**

COC(=O)NC(C)C(=O)O:

ion formed	atom	deprotonation enthalpy (kcal/mol)
COC(=O)NC(C)C(=O)[O-]	O	332.4
COC(=O)[N-]C(C)C(=O)O	N	341.8
COC(=O)N[C-](C)C(=O)O	C	361.6

COC(N)C(=O)O:

ion formed	atom	deprotonation enthalpy (kcal/mol)
COC(N)C(=O)[O-]	O	337.7
CO[C-](N)C(=O)O	C	371.3

COCNC(CC#N)C(=O)O:

ion formed	atom	deprotonation enthalpy (kcal/mol)
COCNC(CC#N)C(=O)[O-]	O	327.7
COCN[C-](CC#N)C(=O)O	C	355.4
COCNC([CH-]C#N)C(=O)O	C	356.5

COCNC(COC)C(=O)O:

ion formed	atom	deprotonation enthalpy (kcal/mol)
COCNC(COC)C(=O)[O-]	O	333.8
COCN[C-](COC)C(=O)O	C	359.0

CONC(C(=O)O)N(C)C:

ion formed	atom	deprotonation enthalpy (kcal/mol)
CONC(C(=O)[O-])N(C)C	O	339.0
CO[N-]C(C(=O)O)N(C)C	N	363.8

CONC(O)C(=O)O:

ion formed	atom	deprotonation enthalpy (kcal/mol)
CONC(O)C(=O)[O-]	O	327.8

COc1ccc(C(N)C(=O)O)cc1:

ion formed	atom	deprotonation enthalpy (kcal/mol)
COc1ccc(C(N)C(=O)[O-])cc1	O	336.8
COc1ccc([C-](N)C(=O)O)cc1	C	352.0

COc1ccc(NC(Br)C(=O)O)cc1:

ion formed	atom	deprotonation enthalpy (kcal/mol)
COc1ccc(NC(Br)C(=O)[O-])cc1	O	327.3
COc1ccc(N[C-](Br)C(=O)O)cc1	C	356.8

COc1ccc(NC(C)C(=O)O)cc1:

ion formed	atom	deprotonation enthalpy (kcal/mol)
COc1ccc(NC(C)C(=O)[O-])cc1	O	333.2
COc1ccc([N-]C(C)C(=O)O)cc1	N	345.1
COc1ccc(N[C-](C)C(=O)O)cc1	C	361.0

CP(C)C(N)C(=O)O:

ion formed	atom	deprotonation enthalpy (kcal/mol)
CP(C)C(N)C(=O)[O-]	O	337.0
CP(C)[C-](N)C(=O)O	C	356.5

CP(C)NC(C(=O)O)C(F)(F)F:

ion formed	atom	deprotonation enthalpy (kcal/mol)
CP(C)NC(C(=O)[O-])C(F)(F)F	O	327.7
CP(C)[N-]C(C(=O)O)C(F)(F)F	N	338.8
CP(C)N[C-](C(=O)O)C(F)(F)F	C	347.0

CP(C)NC(C(=O)O)c1ccccc1:

ion formed	atom	deprotonation enthalpy (kcal/mol)
CP(C)NC(C(=O)[O-])c1ccccc1	O	331.8
CP(C)N[C-](C(=O)O)c1ccccc1	C	346.0